## Computed conformers (isolated molecules, atoms numbered as in the SMILES, hydrogens last, ±0.4 kJ/mol)

### CC(=O)[C@]1(F)C[C@]2(P(C)C)N[C@H](COc3cnc[nH]3)C[C@H]12

conformer: shape, energy above the lowest (kJ/mol)
1: C1-C2-C4-F5 -20°; C6-C7-P8-C9 48°; N11-C12-C13-O14 81°; C12-C13-O14-C15 -94°; C13-O14-C15-C16 -123°; hydrogen bond N11-H···O3 2.19 Å; hydrogen bond N19-H···N11 2.02 Å, 0.0
2: C1-C2-C4-F5 -28°; C6-C7-P8-C9 43°; N11-C12-C13-O14 -60°; C12-C13-O14-C15 -98°; C13-O14-C15-C16 -48°; hydrogen bond N19-H···O3 2.11 Å, 10.2
3: C1-C2-C4-F5 -21°; C6-C7-P8-C9 178°; N11-C12-C13-O14 68°; C12-C13-O14-C15 -179°; C13-O14-C15-C16 2°, 10.3
4: C1-C2-C4-F5 -32°; C6-C7-P8-C9 158°; N11-C12-C13-O14 -62°; C12-C13-O14-C15 -102°; C13-O14-C15-C16 -42°; hydrogen bond N19-H···O3 2.10 Å, 10.3
5: C1-C2-C4-F5 -24°; C6-C7-P8-C9 176°; N11-C12-C13-O14 -180°; C12-C13-O14-C15 -179°; C13-O14-C15-C16 2°, 13.8

### CC(=O)[C@]1(F)C[C@]2(P(C)C)N[C@@H](COc3cnc[nH]3)C[C@H]12

1: C1-C2-C4-F5 -29°; C6-C7-P8-C9 52°; N11-C12-C13-O14 69°; C12-C13-O14-C15 -103°; C13-O14-C15-C16 -124°; hydrogen bond N19-H···N11 2.04 Å, 0.0
2: C1-C2-C4-F5 -28°; C6-C7-P8-C9 57°; N11-C12-C13-O14 -66°; C12-C13-O14-C15 179°; C13-O14-C15-C16 0°, 3.2
3: C1-C2-C4-F5 -24°; C6-C7-P8-C9 57°; N11-C12-C13-O14 -63°; C12-C13-O14-C15 -78°; C13-O14-C15-C16 4°, 6.3
4: C1-C2-C4-F5 -26°; C6-C7-P8-C9 46°; N11-C12-C13-O14 48°; C12-C13-O14-C15 -112°; C13-O14-C15-C16 -128°; hydrogen bond N19-H···N11 2.26 Å, 8.4
5: C1-C2-C4-F5 -19°; C6-C7-P8-C9 -81°; N11-C12-C13-O14 -67°; C12-C13-O14-C15 178°; C13-O14-C15-C16 -1°, 15.2

### CC(=O)[C@]1(F)C[C@@]2(P(C)C)N[C@H](COc3cnc[nH]3)C[C@H]21

1: C1-C2-C4-F5 36°; C6-C7-P8-C9 -56°; N11-C12-C13-O14 76°; C12-C13-O14-C15 -96°; C13-O14-C15-C16 12°, 0.0
2: C1-C2-C4-F5 -37°; C6-C7-P8-C9 53°; N11-C12-C13-O14 178°; C12-C13-O14-C15 -179°; C13-O14-C15-C16 -2°, 0.5
3: C1-C2-C4-F5 -34°; C6-C7-P8-C9 -64°; N11-C12-C13-O14 78°; C12-C13-O14-C15 -94°; C13-O14-C15-C16 -118°; hydrogen bond N19-H···N11 2.08 Å, 1.0
4: C1-C2-C4-F5 36°; C6-C7-P8-C9 -57°; N11-C12-C13-O14 78°; C12-C13-O14-C15 -94°; C13-O14-C15-C16 -117°; hydrogen bond N19-H···N11 2.08 Å, 1.1
5: C1-C2-C4-F5 -33°; C6-C7-P8-C9 -172°; N11-C12-C13-O14 179°; C12-C13-O14-C15 178°; C13-O14-C15-C16 -1°, 1.8

### CC(=O)[C@]1(F)CCOC[C@H](CSc2ccccc2)C1

1: C1-C2-C4-F5 -16°; C9-C10-C11-S12 167°; C10-C11-S12-C13 -66°; C11-S12-C13-C14 -75°, 0.0
2: C1-C2-C4-F5 -9°; C9-C10-C11-S12 54°; C10-C11-S12-C13 56°; C11-S12-C13-C14 -134°, 4.2
3: C1-C2-C4-F5 -7°; C9-C10-C11-S12 56°; C10-C11-S12-C13 60°; C11-S12-C13-C14 -113°, 4.3
4: C1-C2-C4-F5 -14°; C9-C10-C11-S12 -68°; C10-C11-S12-C13 -83°; C11-S12-C13-C14 -60°, 5.5
5: C1-C2-C4-F5 1°; C9-C10-C11-S12 69°; C10-C11-S12-C13 63°; C11-S12-C13-C14 49°, 8.3

### CC(=O)[C@]1(F)CCOC[C@@H](CSc2ccccc2)C1

1: C1-C2-C4-F5 -17°; C9-C10-C11-S12 -169°; C10-C11-S12-C13 63°; C11-S12-C13-C14 -114°, 0.0
2: C1-C2-C4-F5 -29°; C9-C10-C11-S12 -164°; C10-C11-S12-C13 -88°; C11-S12-C13-C14 -42°, 0.3
3: C1-C2-C4-F5 -32°; C9-C10-C11-S12 -164°; C10-C11-S12-C13 -164°; C11-S12-C13-C14 159°, 0.7
4: C1-C2-C4-F5 14°; C9-C10-C11-S12 -67°; C10-C11-S12-C13 -64°; C11-S12-C13-C14 108°, 2.3
5: C1-C2-C4-F5 -4°; C9-C10-C11-S12 -57°; C10-C11-S12-C13 -59°; C11-S12-C13-C14 -64°, 2.9

### CC(=O)[C@]1(F)Oc2c(C(C)C)ncc(Br)c2[C@H]1F

1: C1-C2-C4-F5 40°; C7-C8-C9-C10 -127°, 0.0
2: C1-C2-C4-F5 37°; C7-C8-C9-C10 129°, 0.1
3: C1-C2-C4-F5 41°; C7-C8-C9-C10 -63°, 2.1